Computed vibrations (isolated molecules, harmonic):

CN([C@H]1CCCCN1)[C@H]1CCC[C@@H]2CCCN[C@H]21, C15H29N3

Vibrational wavenumbers, cm⁻¹: 35, 51, 80, 100, 124, 156, 180, 214, 235, 241, 267, 274, 312, 322, 329, 337, 360, 379, 404, 420, 440, 456, 468, 497, 538, 549, 571, 597, 742, 757, 790, 815, 831, 844, 859, 870, 872, 879, 883, 891, 909, 934, 947, 962, 985, 1009, 1026, 1038, 1060, 1074, 1074, 1078, 1081, 1096, 1113, 1129, 1138, 1151, 1154, 1160, 1165, 1174, 1191, 1204, 1226, 1240, 1247, 1254, 1271, 1282, 1296, 1303, 1310, 1317, 1335, 1342, 1348, 1361, 1366, 1369, 1370, 1372, 1384, 1386, 1387, 1390, 1396, 1399, 1402, 1420, 1444, 1459, 1476, 1478, 1480, 1486, 1487, 1492, 1494, 1498, 1501, 1503, 1505, 1513, 1523, 1526, 2927, 2937, 2952, 2961, 2999, 3003, 3009, 3016, 3017, 3021, 3032, 3036, 3037, 3046, 3052, 3057, 3067, 3071, 3075, 3077, 3081, 3084, 3084, 3088, 3092, 3098, 3136, 3513, 3516
Zero-point energy: 275.3 kcal/mol
Entropy at 298.15 K (vibrations below 60 cm^-1 counted as 60): 534.8 J/(mol K)
Rotational constants (GHz): 0.753, 0.261, 0.214

CN([C@H]1CCCCN1)[C@H]1CCC[C@@H]2CCCN[C@@H]21, C15H29N3

Vibrational wavenumbers, cm⁻¹: 33, 41, 52, 81, 109, 161, 170, 210, 219, 234, 239, 274, 306, 317, 325, 344, 358, 395, 414, 441, 456, 471, 493, 512, 531, 580, 592, 616, 655, 786, 789, 800, 817, 820, 861, 867, 872, 893, 900, 906, 917, 934, 949, 962, 974, 1007, 1016, 1041, 1048, 1065, 1071, 1083, 1087, 1090, 1118, 1126, 1136, 1143, 1152, 1153, 1173, 1177, 1187, 1198, 1223, 1228, 1238, 1254, 1256, 1286, 1293, 1296, 1310, 1314, 1320, 1340, 1343, 1351, 1359, 1369, 1373, 1376, 1380, 1384, 1386, 1390, 1394, 1402, 1406, 1415, 1434, 1460, 1472, 1484, 1487, 1488, 1491, 1494, 1496, 1498, 1500, 1506, 1510, 1514, 1518, 1524, 2934, 2963, 2997, 3007, 3015, 3020, 3021, 3022, 3024, 3028, 3031, 3032, 3035, 3037, 3062, 3072, 3072, 3073, 3078, 3078, 3082, 3082, 3085, 3085, 3090, 3113, 3130, 3477, 3512
Zero-point energy: 275.3 kcal/mol
Entropy at 298.15 K (vibrations below 60 cm^-1 counted as 60): 540.5 J/(mol K)
Rotational constants (GHz): 0.738, 0.256, 0.228

CN([C@H]1CCCCN1)[C@@H]1CCC[C@H]2CCCN[C@H]21, C15H29N3

Vibrational wavenumbers, cm⁻¹: 35, 53, 78, 114, 120, 148, 182, 207, 211, 232, 250, 255, 279, 297, 321, 354, 367, 385, 417, 435, 452, 459, 497, 508, 538, 554, 604, 623, 665, 782, 792, 815, 820, 848, 862, 868, 884, 893, 904, 910, 918, 936, 953, 967, 993, 1008, 1009, 1043, 1054, 1063, 1077, 1080, 1090, 1095, 1106, 1122, 1139, 1146, 1147, 1158, 1167, 1176, 1189, 1195, 1227, 1232, 1240, 1252, 1268, 1281, 1291, 1296, 1316, 1320, 1323, 1331, 1338, 1352, 1362, 1367, 1369, 1371, 1378, 1386, 1388, 1389, 1394, 1404, 1411, 1417, 1432, 1461, 1474, 1486, 1488, 1489, 1490, 1496, 1497, 1503, 1504, 1506, 1508, 1517, 1530, 1533, 2924, 2937, 2972, 3004, 3015, 3019, 3019, 3023, 3024, 3025, 3027, 3032, 3034, 3043, 3049, 3064, 3071, 3072, 3075, 3077, 3077, 3081, 3083, 3086, 3090, 3095, 3127, 3462, 3486
Zero-point energy: 275.3 kcal/mol
Entropy at 298.15 K (vibrations below 60 cm^-1 counted as 60): 536.4 J/(mol K)
Rotational constants (GHz): 0.701, 0.281, 0.227

CP(C)[C@H]1CCN[C@H]1C(=O)c1ncco1, C10H15N2O2P

Vibrational wavenumbers, cm⁻¹: 32, 50, 59, 77, 115, 124, 150, 173, 188, 209, 216, 249, 268, 278, 311, 359, 375, 495, 593, 618, 639, 669, 698, 719, 731, 746, 784, 789, 827, 838, 857, 880, 889, 908, 929, 933, 953, 964, 971, 1006, 1058, 1071, 1107, 1119, 1146, 1166, 1174, 1202, 1227, 1250, 1270, 1299, 1313, 1318, 1328, 1344, 1349, 1376, 1422, 1465, 1470, 1477, 1478, 1483, 1501, 1527, 1537, 1582, 1755, 3027, 3028, 3029, 3044, 3050, 3066, 3078, 3102, 3114, 3115, 3126, 3127, 3276, 3306, 3541
Zero-point energy: 153.7 kcal/mol
Entropy at 298.15 K (vibrations below 60 cm^-1 counted as 60): 519.1 J/(mol K)
Rotational constants (GHz): 0.861, 0.407, 0.356

N#CCC(=O)CO[N+](=O)[O-], C4H4N2O4

Vibrational wavenumbers, cm⁻¹: 36, 52, 75, 118, 130, 270, 337, 345, 370, 446, 504, 567, 640, 696, 767, 828, 848, 861, 972, 1021, 1093, 1167, 1225, 1292, 1303, 1319, 1410, 1448, 1450, 1728, 1811, 2302, 3064, 3072, 3128, 3136
Zero-point energy: 56.9 kcal/mol
Entropy at 298.15 K (vibrations below 60 cm^-1 counted as 60): 412.1 J/(mol K)
Rotational constants (GHz): 3.269, 0.729, 0.678

Fc1nnc2csc(/C=C/C(F)(F)Cl)c2n1, C8H3ClF3N3S

Vibrational wavenumbers, cm⁻¹: 24, 53, 64, 89, 132, 182, 186, 226, 264, 327, 337, 375, 401, 448, 449, 452, 476, 525, 538, 572, 591, 630, 707, 719, 726, 794, 821, 849, 867, 905, 928, 984, 994, 1042, 1127, 1150, 1184, 1222, 1264, 1307, 1335, 1352, 1366, 1467, 1494, 1565, 1595, 1694, 3180, 3220, 3265
Zero-point energy: 66.4 kcal/mol
Entropy at 298.15 K (vibrations below 60 cm^-1 counted as 60): 489.1 J/(mol K)
Rotational constants (GHz): 0.667, 0.238, 0.187